Tautomers, calculated (gas phase, 298.15 K, ±1.5 to 4 kJ/mol):

tautomer A	tautomer B	ΔH (A to B) (kJ/mol)	ΔG (A to B) (kJ/mol)
OC(=Nc1ccccn1)NC(Cc1cnc[nH]1)Cc1nc(O)cs1	O=C(Nc1ccccn1)NC(Cc1cnc[nH]1)Cc1nc(O)cs1	-35	-31
O=C1CSC(=CC(Cc2cnc[nH]2)NC(O)=Nc2ccccn2)N1	O=C(Nc1ccccn1)NC(Cc1cnc[nH]1)Cc1nc(O)cs1	-41	-38
OC1=CSC(=CC(Cc2cnc[nH]2)N=C(O)Nc2ccccn2)N1	O=C(Nc1ccccn1)NC(Cc1cnc[nH]1)Cc1nc(O)cs1	-171	-167
O=C(N=c1cccc[nH]1)NC(C=C1NC(O)=CS1)Cc1c[nH]cn1	O=C(Nc1ccccn1)NC(Cc1cnc[nH]1)Cc1nc(O)cs1	-142	-136
OC=CCc1ccc(C(F)(F)F)cc1	O=CCCc1ccc(C(F)(F)F)cc1	-37	-36
C=C(O)c1ccc(C2CC2)nn1	CC(=O)c1ccc(C2CC2)nn1	-36	-40
C=C(O)c1cc(C(=O)O)on1	CC(=O)c1cc(C(=O)O)on1	-39	-42
CN(C)COC1=CC=CC(=S)C1	CN(C)COc1cccc(S)c1	-95	-96
C=CCOC(O)=C(N)N	C=CCOC(=O)C(N)N	-95	-96
C=CCOC(O)C(=N)N	C=CCOC(=O)C(N)N	-33	-35
COC(O)=C1C2CC12	COC(=O)C1C2CC21	-161	-159
OCC=Nc1cccc(-c2ccccc2)c1	O=CCNc1cccc(-c2ccccc2)c1	-18	-18
OC=CNc1cccc(-c2ccccc2)c1	O=CCNc1cccc(-c2ccccc2)c1	-23	-24